# Computed conformers of C=CCC(=O)C(=O)CC (isolated molecules, atoms numbered as in the SMILES, hydrogens last, machine-learned potential, ±0.4 kJ/mol)

conformer  shape                                                                    energy above the lowest (kJ/mol)
1          C1-C2-C3-C4 107°; C2-C3-C4-O5 -112°; C3-C4-C6-O7 8°; C4-C6-C8-C9 -179°   0.00
2          C1-C2-C3-C4 129°; C2-C3-C4-O5 5°; C3-C4-C6-O7 1°; C4-C6-C8-C9 179°       0.10
3          C1-C2-C3-C4 -103°; C2-C3-C4-O5 -96°; C3-C4-C6-O7 16°; C4-C6-C8-C9 -177°  0.18
4          C1-C2-C3-C4 106°; C2-C3-C4-O5 -114°; C3-C4-C6-O7 11°; C4-C6-C8-C9 76°    3.14
5          C1-C2-C3-C4 -128°; C2-C3-C4-O5 -6°; C3-C4-C6-O7 7°; C4-C6-C8-C9 75°      3.78